Reaction energies, computed (isolated molecules, 298.15 K, ±0.03 eV)

| reaction | type | heat of reaction (eV) | Gibbs energy of reaction (eV) |
| --- | --- | --- | --- |
| C=CC(C)COC(C)=O + ClCl ⇌ C=CC(C)(Cl)COC(C)=O + Cl | chlorination of a saturated carbon | -1.319 | -1.272 |
| C=CC(C)COC(C)=O + O ⇌ CC(=O)OCC(C)CCO | addition of water to the C=C bond | -0.420 | 0.132 |
| C=CC(C)COC(C)=O + O ⇌ CC(=O)OCC(C)C(C)O | addition of water to the C=C bond | -0.632 | -0.097 |
| C=CC(C)COC(C)=O + O ⇌ C=CC(C)CO + CC(=O)O | hydrolysis of the C(=O)-O bond | 0.139 | 0.083 |
| C=CC(C)CS(C)(=O)=O + BrBr ⇌ CC(CS(C)(=O)=O)C(Br)CBr | addition of bromine to the C=C bond | -1.273 | -0.755 |
| C=CC(C)CS(C)(=O)=O + [H][H] ⇌ CCC(C)CS(C)(=O)=O | hydrogenation of the C=C bond | -1.281 | -0.916 |
| C=CC(C)CS(C)(=O)=O + Br ⇌ CC(CCBr)CS(C)(=O)=O | addition of hydrogen bromide to the C=C bond | -0.741 | -0.245 |
| C=CC(C)CS(C)(=O)=O + C ⇌ C=CCC + CCS(C)(=O)=O | exchange of groups with methane | 0.161 | 0.041 |
| C=CC(C)CSC + Cl ⇌ CSCC(C)C(C)Cl | addition of hydrogen chloride to the C=C bond | -0.779 | -0.295 |
| C=CC(C)CSC + C=CC=C ⇌ CSCC(C)C1CC=CCC1 | Diels-Alder reaction with 1,3-butadiene | -1.656 | -0.990 |
| C=CC(C)CSC + O ⇌ CSCC(C)C(C)O | addition of water to the C=C bond | -0.554 | -0.020 |
| C=CC(C)CSC + [H][H] ⇌ CCC(C)CSC | hydrogenation of the C=C bond | -1.296 | -0.918 |
| C=CC(C)Cc1ccccc1 + O[N+](=O)[O-] ⇌ C=CC(C)Cc1ccc([N+](=O)[O-])cc1 + O | nitration of the aromatic ring with nitric acid | -1.358 | -1.293 |
| C=CC(C)Cc1ccccc1 + C ⇌ C=CC + CCCc1ccccc1 | exchange of groups with methane | 0.174 | 0.070 |
| C=CC(C)Cc1ccccc1 + O ⇌ CC(CCO)Cc1ccccc1 | addition of water to the C=C bond | -0.350 | 0.143 |
| C=CC(C)Cc1ccccc1 + Cl ⇌ CC(Cl)C(C)Cc1ccccc1 | addition of hydrogen chloride to the C=C bond | -0.803 | -0.310 |
| C=CCC(C)C(C)(C)C + Cl ⇌ CC(CCCCl)C(C)(C)C | addition of hydrogen chloride to the C=C bond | -0.604 | -0.125 |
| C=CCC(C)C(C)(C)C + Br ⇌ CC(CCCBr)C(C)(C)C | addition of hydrogen bromide to the C=C bond | -0.706 | -0.217 |
| C=CCC(C)C(C)(C)C + C=CC=C ⇌ CC(CC1CC=CCC1)C(C)(C)C | Diels-Alder reaction with 1,3-butadiene | -1.675 | -1.023 |
| C=CCC(C)C(C)(C)C + ClCl ⇌ C=CC(Cl)C(C)C(C)(C)C + Cl | chlorination of a saturated carbon | -1.241 | -1.190 |
| C=CCC(C)C(C)=O + ClCl ⇌ C=CC(Cl)C(C)C(C)=O + Cl | chlorination of a saturated carbon | -1.295 | -1.262 |
| C=CCC(C)C(C)=O + C ⇌ C=CCC + CCC(C)=O | exchange of groups with methane | 0.154 | 0.038 |
| C=CCC(C)C(C)=O + O ⇌ CC(=O)C(C)CCCO | addition of water to the C=C bond | -0.442 | 0.095 |
| C=CCC(C)C(C)=O + BrBr ⇌ CC(=O)C(C)CC(Br)CBr | addition of bromine to the C=C bond | -1.267 | -0.762 |
| C=CCC(C)C(C)C + ClCl ⇌ C=CCC(C)(Cl)C(C)C + Cl | chlorination of a saturated carbon | -1.452 | -1.391 |
| C=CCC(C)C(C)C + C ⇌ C=CCCC + CC(C)C | exchange of groups with methane | 0.114 | 0.032 |
| C=CCC(C)C(C)C + C=CC=C ⇌ CC(C)C(C)CC1CC=CCC1 | Diels-Alder reaction with 1,3-butadiene | -1.692 | -1.036 |
| C=CCC(C)C(C)C + C ⇌ C=CCCC(C)C + CC | exchange of groups with methane | 0.128 | 0.080 |
| C=CCC(C)C(N)=O + Br ⇌ CC(Br)CC(C)C(N)=O | addition of hydrogen bromide to the C=C bond | -0.927 | -0.424 |
| C=CCC(C)C(N)=O + O ⇌ C=CCC(C)C(=O)O + N | hydrolysis of the C(=O)-N bond | 0.044 | 0.066 |
| C=CCC(C)C(N)=O + Cl ⇌ CC(Cl)CC(C)C(N)=O | addition of hydrogen chloride to the C=C bond | -0.769 | -0.292 |
| C=CCC(C)C(N)=O + Cl ⇌ CC(CCCCl)C(N)=O | addition of hydrogen chloride to the C=C bond | -0.655 | -0.185 |